Isomers (computed, gas phase, 298.15 K, from a machine-learned potential, ±0.3 kcal/mol)

C7H10OS

| isomer | enthalpy above the lowest of these (kcal/mol) |
| --- | --- |
| CC#C[C@H](CS)CC=O | 31.0 |
| C#CCC(=O)SCCC | 26.6 |
| C#C[C@H]1CO[C@@H](SC)C1 | 38.5 |
| C#CCCOC(=S)CC | 37.4 |
| CC(C)c1ccc(S)o1 | 0.0 |

C11H17N5O6S2

| isomer | enthalpy above the lowest of these (kcal/mol) |
| --- | --- |
| Cc1nnc(NC(=O)N(C=O)[C@]2(S(C)(=O)=O)C[C@H]2NOCCO)s1 | 3.7 |
| Cc1nnc(NC(=O)N(C=O)[C@]2(S(C)(=O)=O)C[C@@H]2NOCCO)s1 | 0.0 |

C14H15NO

| isomer | enthalpy above the lowest of these (kcal/mol) |
| --- | --- |
| CC#C[C@H]1CC[C@H](c2ccc(N)cc2)C1=O | 0.4 |
| CC#C[C@H]1CC[C@@H](c2ccc(N)cc2)C1=O | 0.0 |

C19H26N2OSSi

| isomer | enthalpy above the lowest of these (kcal/mol) |
| --- | --- |
| C[Si](C)(C)[C@]12CCN[C@]1([C@H](O)c1cccc3ccncc13)SCC2 | 23.1 |
| C[Si](C)(C)[C@]12CCN[C@]1([C@@H](O)c1cccc3ccncc13)SCC2 | 21.6 |
| C[Si](C)(C)[C@]12CCN[C@@]1([C@@H](O)c1cccc3ccncc13)SCC2 | 4.0 |
| C[Si](C)(C)[C@]12CCN[C@@]1([C@H](O)c1cccc3ccncc13)SCC2 | 0.0 |

C13H14F3N3O

| isomer | enthalpy above the lowest of these (kcal/mol) |
| --- | --- |
| NC(=O)[C@H]1C[C@H]2CCC[C@H]2c2cc(C(F)(F)F)nnc21 | 1.8 |
| NC(=O)[C@H]1C[C@@H]2CCC[C@H]2c2cc(C(F)(F)F)nnc21 | 1.8 |
| NC(=O)[C@H]1C[C@@H]2CCC[C@@H]2c2cc(C(F)(F)F)nnc21 | 0.0 |
| NC(=O)[C@H]1C[C@H]2CCC[C@@H]2c2cc(C(F)(F)F)nnc21 | 2.9 |

C5H9ClS

| isomer | enthalpy above the lowest of these (kcal/mol) |
| --- | --- |
| S[C@H]1CC[C@H](Cl)C1 | 3.8 |
| C=CCC[C@H](S)Cl | 20.8 |
| ClC1CCSCC1 | 0.0 |
| Cl[C@H]1CCCCS1 | 1.7 |

C17H18O

| isomer | enthalpy above the lowest of these (kcal/mol) |
| --- | --- |
| c1ccc(C[C@H]2C[C@@H](c3ccccc3)CO2)cc1 | 0.0 |
| c1ccc(C[C@H]2C[C@H](c3ccccc3)CO2)cc1 | 0.1 |

C13H21NO2

| isomer | enthalpy above the lowest of these (kcal/mol) |
| --- | --- |
| CO[C@]1(C#N)CCCC[C@@H]2COCCC[C@@H]21 | 1.4 |
| CO[C@]1(C#N)CCCC[C@@H]2COCCC[C@H]21 | 0.0 |
| CO[C@]1(C#N)CCCC[C@H]2COCCC[C@@H]21 | 0.2 |
| CO[C@]1(C#N)CCCC[C@H]2COCCC[C@H]21 | 0.9 |